Computed geometry (gas phase, Å, at the energy minimum)

32
C11H20S
C -1.27 2.26 -0.46
H 1.53 -2.42 -0.72
H -2.21 2.68 -0.82
H -0.18 -0.43 -2.28
C 0.72 -0.69 -1.71
C -1.48 0.81 -0.02
H -0.64 -3.24 0.19
H 1.88 -0.01 -0.07
H -1.87 0.23 -0.86
H 1.48 2.34 -0.21
C 1.11 1.73 -1.04
H -0.97 2.85 0.40
H -1.27 -1.29 1.60
S 0.99 -1.84 2.01
H 1.56 -0.62 -2.41
H 0.69 0.12 3.41
H 0.14 0.80 1.35
C -0.17 0.20 0.49
C -0.55 -2.22 -0.20
C 0.95 0.29 -0.56
H -0.03 3.38 -1.82
H 0.42 -2.81 -2.02
C 0.59 -2.12 -1.20
H -0.39 -1.21 3.89
H -0.54 1.82 -2.43
H -2.23 0.76 0.78
H 1.87 1.77 -1.83
H 1.33 -1.28 4.28
C -0.20 2.34 -1.54
H -1.49 -1.99 -0.70
C 0.61 -0.96 3.54
C -0.38 -1.25 0.97
SMILES: CS[C@@H]1CCC[C@H]2CCCC[C@H]21